**Calculated electron affinities of radicals (isolated molecules, 298.15 K, ±2 kJ/mol)**

radical: anion; electron affinity (kJ/mol)
- [O]CCCC(Cl)Cl: [O-]CCCC(Cl)Cl; 234
- COCOC[CH]C#N: COCOC[CH-]C#N; 186
- FC(F)C1=NC=N[N]1: FC(F)c1ncn[n-]1; 381
- [NH]c1ccc([N+](=O)[O-])s1: [NH-]c1ccc([N+](=O)[O-])s1; 270
- CS[C](C)C=O: CS[C-](C)C=O; 177
- O=C([CH]C(F)(F)F)NO: O=C([CH-]C(F)(F)F)NO; 287
- O=C(CC(F)(F)F)[N]O: O=C(CC(F)(F)F)[N-]O; 278
- [O]NC(=O)CC(F)(F)F: O=C(CC(F)(F)F)N[O-]; 201
- CC([O])CCC(F)(F)F: CC([O-])CCC(F)(F)F; 231
- [O]OC[N+](=O)[O-]: O=[N+]([O-])CO[O-]; 225